Effects of one substituent (computed, isolated molecules, 298.15 K, ±0.6 kcal/mol):

Bond dissociation enthalpy:

substituent: molecule, product, bond dissociation enthalpy (kcal/mol)
H: CC(=O)OC(=O)CCCl, [CH2]C(=O)OC(=O)CCCl + [H], 97.8
cyclopropyl: O=C(CCCl)OC(=O)CC1CC1, O=C([CH]C1CC1)OC(=O)CCCl + [H], 89.2
methylsulfonyl: CS(=O)(=O)CC(=O)OC(=O)CCCl, CS(=O)(=O)[CH]C(=O)OC(=O)CCCl + [H], 101.4
fluoromethyl: O=C(CCF)OC(=O)CCCl, O=C([CH]CF)OC(=O)CCCl + [H], 95.2
propargyl: C#CCCC(=O)OC(=O)CCCl, C#CC[CH]C(=O)OC(=O)CCCl + [H], 93.9
chloro: O=C(CCl)OC(=O)CCCl, O=C([CH]Cl)OC(=O)CCCl + [H], 91.7

substituent: molecule, product, bond dissociation enthalpy (kcal/mol)
tert-butyl: CC(C)(C)CNC(=O)c1cccc(CO)c1, CC(C)(C)C[NH] + O=[C]c1cccc(CO)c1, 96.5
H: CNC(=O)c1cccc(CO)c1, C[NH] + O=[C]c1cccc(CO)c1, 96.2
ethyl: CCCNC(=O)c1cccc(CO)c1, CCC[NH] + O=[C]c1cccc(CO)c1, 96.4
bromo: O=C(NCBr)c1cccc(CO)c1, O=[C]c1cccc(CO)c1 + [NH]CBr, 96.0
chloro: O=C(NCCl)c1cccc(CO)c1, O=[C]c1cccc(CO)c1 + [NH]CCl, 95.6
hydroxy: O=C(NCO)c1cccc(CO)c1, O=[C]c1cccc(CO)c1 + [NH]CO, 97.7
trifluoromethyl: O=C(NCC(F)(F)F)c1cccc(CO)c1, O=[C]c1cccc(CO)c1 + [NH]CC(F)(F)F, 96.9
cyclopropyl: O=C(NCC1CC1)c1cccc(CO)c1, O=[C]c1cccc(CO)c1 + [NH]CC1CC1, 96.4
aminomethyl: NCCNC(=O)c1cccc(CO)c1, [NH]CCN + O=[C]c1cccc(CO)c1, 97.2
hydroxymethyl: O=C(NCCO)c1cccc(CO)c1, O=[C]c1cccc(CO)c1 + [NH]CCO, 96.5
dimethylamino: CN(C)CNC(=O)c1cccc(CO)c1, CN(C)C[NH] + O=[C]c1cccc(CO)c1, 96.8
phenyl: O=C(NCc1ccccc1)c1cccc(CO)c1, O=[C]c1cccc(CO)c1 + [NH]Cc1ccccc1, 96.9

Hydrolysis of the C(=O)-O bond with O:

substituent: molecule, product, reaction enthalpy (kcal/mol)
carboxy: CC(=O)c1cccc(C(=O)OCC(=O)O)c1, CC(=O)c1cccc(C(=O)O)c1 + O=C(O)CO, 1.2
methylsulfonyl: CC(=O)c1cccc(C(=O)OCS(C)(=O)=O)c1, CC(=O)c1cccc(C(=O)O)c1 + CS(=O)(=O)CO, -0.3
methoxy: COCOC(=O)c1cccc(C(C)=O)c1, CC(=O)c1cccc(C(=O)O)c1 + COCO, 1.3
cyano: CC(=O)c1cccc(C(=O)OCC#N)c1, CC(=O)c1cccc(C(=O)O)c1 + N#CCO, 2.2
mercapto: CC(=O)c1cccc(C(=O)OCS)c1, CC(=O)c1cccc(C(=O)O)c1 + OCS, 3.3
fluoro: CC(=O)c1cccc(C(=O)OCF)c1, CC(=O)c1cccc(C(=O)O)c1 + OCF, -0.3
H: COC(=O)c1cccc(C(C)=O)c1, CC(=O)c1cccc(C(=O)O)c1 + CO, 5.1
hydroxy: CC(=O)c1cccc(C(=O)OCO)c1, CC(=O)c1cccc(C(=O)O)c1 + OCO, 3.6
amino: CC(=O)c1cccc(C(=O)OCN)c1, CC(=O)c1cccc(C(=O)O)c1 + NCO, 5.6
vinyl: C=CCOC(=O)c1cccc(C(C)=O)c1, C=CCO + CC(=O)c1cccc(C(=O)O)c1, 4.1
methyl: CCOC(=O)c1cccc(C(C)=O)c1, CC(=O)c1cccc(C(=O)O)c1 + CCO, 5.1
nitro: CC(=O)c1cccc(C(=O)OC[N+](=O)[O-])c1, CC(=O)c1cccc(C(=O)O)c1 + O=[N+]([O-])CO, -0.3